Bonds broken and formed (computed, isolated molecules, 298.15 K, bond dissociation enthalpies in kcal/mol, ±0.6 kcal/mol)

FC(F)(F)OC1CCC1c1cccs1 + chloromethane (CCl) -> methane (C) + FC(F)(F)OC1CCC1c1ccc(Cl)s1; broken H-C in FC(F)(F)OC1CCC1c1cccs1 117.7, C-Cl in chloromethane (CCl) 83.6; formed H-C in methane (C) 104.7, C-Cl in FC(F)(F)OC1CCC1c1ccc(Cl)s1 97.9; ΔH 201.3 - 202.6 = -1.3 kcal/mol

CC(=O)OC(C)(C)CC(N)=O + chloromethane (CCl) -> CCC(N)=O + CC(=O)OC(C)(C)Cl; broken C-C in CC(=O)OC(C)(C)CC(N)=O 86.7, C-Cl in chloromethane (CCl) 83.6; formed C-C in CCC(N)=O 86.6, C-Cl in CC(=O)OC(C)(C)Cl 82.8; ΔH 170.3 - 169.4 = 0.9 kcal/mol